Computed reaction enthalpies from bond strengths (isolated molecules, 298.15 K, bond dissociation enthalpies in kJ/mol, from a machine-learned potential, ±2 kJ/mol):

O=Cc1ccc2c(C(=O)O)c[nH]c2c1 + ammonia (N) → NC(=O)c1ccc2c(C(=O)O)c[nH]c2c1 + hydrogen ([H][H]); broken C-H in O=Cc1ccc2c(C(=O)O)c[nH]c2c1 381, N-H in ammonia (N) 449; formed C-N in NC(=O)c1ccc2c(C(=O)O)c[nH]c2c1 410, H-H in hydrogen ([H][H]) 435; ΔH 830 - 845 = -15 kJ/mol

O=Cc1ccc2c(F)c[nH]c2c1 + chloromethane (CCl) → methane (C) + O=Cc1cc2[nH]cc(F)c2cc1Cl; broken H-C in O=Cc1ccc2c(F)c[nH]c2c1 477, C-Cl in chloromethane (CCl) 350; formed H-C in methane (C) 438, C-Cl in O=Cc1cc2[nH]cc(F)c2cc1Cl 400; ΔH 827 - 838 = -11 kJ/mol